# Computed reaction thermochemistry (gas phase, 298.15 K, ±1.3 to 3 kJ/mol)

reaction: type | heat of reaction (kJ/mol) | Gibbs energy of reaction (kJ/mol)
Cc1cscc1C + chlorine, ClCl = Cc1cscc1CCl + hydrogen chloride, Cl: chlorination of a saturated carbon | -114.6 | -114.1
Cc1cscc1C + nitric acid, O[N+](=O)[O-] = Cc1csc([N+](=O)[O-])c1C + water, O: nitration of the aromatic ring with nitric acid | -113.1 | -108.5
CC(C)C=CO[Si](C)(C)C + bromine, BrBr = CC(C)C(Br)C(Br)O[Si](C)(C)C: addition of bromine to the C=C bond | -123.7 | -70.1
CC(C)C=CO[Si](C)(C)C + hydrogen chloride, Cl = CC(C)CC(Cl)O[Si](C)(C)C: addition of hydrogen chloride to the C=C bond | -65.1 | -15.4
CC(C)C=CO[Si](C)(C)C + chlorine, ClCl = CC(C)(Cl)C=CO[Si](C)(C)C + hydrogen chloride, Cl: chlorination of a saturated carbon | -134.5 | -128.4
CC(C)C=CO[Si](C)(C)C + methane, C = C=CO[Si](C)(C)C + isobutane, CC(C)C: exchange of groups with methane | 17.1 | 10.9
chloroethane, CCCl + chlorine, ClCl = ClCCCl + hydrogen chloride, Cl: chlorination of a saturated carbon | -114.3 | -111.3
chloroethane, CCCl + water, O = ethanol, CCO + hydrogen chloride, Cl: exchange of chlorine for hydroxyl | 26.8 | 28.7
chloroethane, CCCl = ethylene, C=C + hydrogen chloride, Cl: loss of hydrogen chloride | 71.7 | 32.6
chloroethane, CCCl + methane, C = ethane, CC + chloromethane, CCl: exchange of groups with methane | 19.7 | 19.4